## Conformers, calculated (gas phase, atoms numbered as in the SMILES, hydrogens last, ±0.1 kcal/mol)

### CN(C)/C=C/[C@H](O)c1cccs1

conformer: shape | ΔE (kcal/mol)
- 1: C1-N2-C4-C5 -148°; C4-C5-C6-O7 -114°; C5-C6-O7-H22 38°; C5-C6-C8-C9 -93° | 0.00
- 2: C1-N2-C4-C5 147°; C4-C5-C6-O7 -112°; C5-C6-O7-H22 39°; C5-C6-C8-C9 -92° | 0.03
- 3: C1-N2-C4-C5 -148°; C4-C5-C6-O7 -111°; C5-C6-O7-H22 -58°; C5-C6-C8-C9 146° | 0.41
- 4: C1-N2-C4-C5 -149°; C4-C5-C6-O7 107°; C5-C6-O7-H22 -36°; C5-C6-C8-C9 -64° | 0.45
- 5: C1-N2-C4-C5 8°; C4-C5-C6-O7 -114°; C5-C6-O7-H22 -171°; C5-C6-C8-C9 91° | 0.93

### CN(C)/C=C\[C@H](O)c1cccs1

- 1: C1-N2-C4-C5 92°; C4-C5-C6-O7 33°; C5-C6-O7-H22 -37°; C5-C6-C8-C9 -32° | 0.00
- 2: C1-N2-C4-C5 -131°; C4-C5-C6-O7 9°; C5-C6-O7-H22 -6°; C5-C6-C8-C9 -76° | 0.09
- 3: C1-N2-C4-C5 100°; C4-C5-C6-O7 18°; C5-C6-O7-H22 -18°; C5-C6-C8-C9 -62° | 0.22
- 4: C1-N2-C4-C5 116°; C4-C5-C6-O7 15°; C5-C6-O7-H22 -20°; C5-C6-C8-C9 -132° | 0.25
- 5: C1-N2-C4-C5 117°; C4-C5-C6-O7 18°; C5-C6-O7-H22 -25°; C5-C6-C8-C9 -141° | 0.31

### CC(=O)CC[C@H](Br)c1ccc([N+](=O)[O-])cc1

- 1: C1-C2-C4-C5 173°; C2-C4-C5-C6 -65°; C4-C5-C6-Br7 -61°; C5-C6-C8-C9 63°; C10-C11-N12-O13 178° | 0.00
- 2: C1-C2-C4-C5 -176°; C2-C4-C5-C6 62°; C4-C5-C6-Br7 176°; C5-C6-C8-C9 63°; C10-C11-N12-O13 -2° | 0.42
- 3: C1-C2-C4-C5 180°; C2-C4-C5-C6 -179°; C4-C5-C6-Br7 -64°; C5-C6-C8-C9 49°; C10-C11-N12-O13 -2° | 1.55
- 4: C1-C2-C4-C5 98°; C2-C4-C5-C6 68°; C4-C5-C6-Br7 -175°; C5-C6-C8-C9 -113°; C10-C11-N12-O13 -1° | 1.56
- 5: C1-C2-C4-C5 180°; C2-C4-C5-C6 -179°; C4-C5-C6-Br7 -176°; C5-C6-C8-C9 -125°; C10-C11-N12-O13 -1° | 1.74